# Conformers (computed, gas phase, atoms numbered as in the SMILES, hydrogens last, machine-learned potential, ±0.4 kJ/mol)

## CCc1cnc(C(C)=O)cn1

| conformer | shape | energy above the lowest (kJ/mol) |
| --- | --- | --- |
| 1 | C1-C2-C3-C4 -110°; N5-C6-C7-C8 -1° | 0.0 |
| 2 | C1-C2-C3-C4 179°; N5-C6-C7-C8 0° | 7.9 |
| 3 | C1-C2-C3-C4 101°; N5-C6-C7-C8 180° | 20.6 |

## CCc1cnc(C(C)C)cn1

| conformer | shape | energy above the lowest (kJ/mol) |
| --- | --- | --- |
| 1 | C1-C2-C3-C4 -110°; N5-C6-C7-C8 -61° | 0.0 |
| 2 | C1-C2-C3-C4 -111°; N5-C6-C7-C8 113° | 4.3 |

## CCc1cnc(C2CC2)cn1

| conformer | shape | energy above the lowest (kJ/mol) |
| --- | --- | --- |
| 1 | C1-C2-C3-C4 110°; N5-C6-C7-C8 34° | 0.0 |
| 2 | C1-C2-C3-C4 105°; N5-C6-C7-C8 -147° | 8.2 |

## CCc1cnc(F)cn1

| conformer | shape | energy above the lowest (kJ/mol) |
| --- | --- | --- |
| 1 | C1-C2-C3-C4 -111° | 0.0 |
| 2 | C1-C2-C3-C4 180° | 4.5 |

## CCc1cnc(OC(C)=O)cn1

| conformer | shape | energy above the lowest (kJ/mol) |
| --- | --- | --- |
| 1 | C1-C2-C3-C4 111°; N5-C6-O7-C8 -122°; C6-O7-C8-C9 178° | 0.0 |
| 2 | C1-C2-C3-C4 111°; N5-C6-O7-C8 120°; C6-O7-C8-C9 -177° | 0.1 |
| 3 | C1-C2-C3-C4 108°; N5-C6-O7-C8 48°; C6-O7-C8-C9 20° | 13.0 |
| 4 | C1-C2-C3-C4 -117°; N5-C6-O7-C8 45°; C6-O7-C8-C9 21° | 13.2 |

## CN(C)c1cnc(CN)cn1

| conformer | shape | energy above the lowest (kJ/mol) |
| --- | --- | --- |
| 1 | C1-N2-C4-C5 164°; N6-C7-C8-N9 58°; C7-C8-N9-H21 -55° | 0.0 |
| 2 | C1-N2-C4-C5 -165°; N6-C7-C8-N9 57°; C7-C8-N9-H21 60° | 0.1 |
| 3 | C1-N2-C4-C5 17°; N6-C7-C8-N9 -55°; C7-C8-N9-H21 52° | 2.8 |
| 4 | C1-N2-C4-C5 16°; N6-C7-C8-N9 81°; C7-C8-N9-H21 64° | 10.2 |